Weakest bonds of unstable molecules (computed, gas phase, 298.15 K, machine-learned potential, ±0.5 kcal/mol)

molecule	weakest bond	bond dissociation enthalpy (kcal/mol)
O=C1CC(F)CN1[N+](=O)[O-]	N-N	45.8
COOC=CC(N)=O	O-O	15.4
CC(=O)OO (peracetic acid)	O-O	45.8
OOc1cccc(CBr)c1	O-O	23.3
O=C(OO)C1CCCC(c2ccccc2)C1	O-O	46.1